Computed reaction enthalpies from bond strengths (gas phase, 298.15 K, bond dissociation enthalpies in kcal/mol, from a machine-learned potential, ±0.6 kcal/mol):

c1cc(NCC2CC2)cc(C2CC2)c1 + [H][H] (hydrogen) -> c1ccc(NCC2CC2)cc1 + C1CC1 (cyclopropane); broken C-C in c1cc(NCC2CC2)cc(C2CC2)c1 112.1, H-H in [H][H] (hydrogen) 104.1; formed C-H in c1ccc(NCC2CC2)cc1 112.2, C-H in C1CC1 (cyclopropane) 108.7; ΔH 216.2 - 220.9 = -4.7 kcal/mol

c1ccc(CNc2cccc(C3CC3)c2)cc1 + Cl (hydrogen chloride) -> Clc1cccc(C2CC2)c1 + NCc1ccccc1 (aminomethylbenzene); broken C-N in c1ccc(CNc2cccc(C3CC3)c2)cc1 100.8, Cl-H in Cl (hydrogen chloride) 103.0; formed C-Cl in Clc1cccc(C2CC2)c1 97.0, N-H in NCc1ccccc1 (aminomethylbenzene) 100.0; ΔH 203.8 - 197.0 = 6.8 kcal/mol